# Calculated bond dissociation enthalpies (isolated molecules, 298.15 K, some bonds left out, from a machine-learned potential, ±0.02 eV)

## Cc1cccc(C(=O)NCC(F)(F)F)c1

bond	radicals formed	bond dissociation enthalpy (eV)
C-F	Cc1cccc(C(=O)NC[C](F)F)c1 + fluorine atom, [F]	5.546
C-H	Cc1c[c]cc(C(=O)NCC(F)(F)F)c1 + hydrogen atom, [H]	4.895
C-H	Cc1[c]ccc(C(=O)NCC(F)(F)F)c1 + hydrogen atom, [H]	4.892
C-H	Cc1cc[c]c(C(=O)NCC(F)(F)F)c1 + hydrogen atom, [H]	4.817
C-H	Cc1[c]c(C(=O)NCC(F)(F)F)ccc1 + hydrogen atom, [H]	4.800
N-H	Cc1cccc(C(=O)[N]CC(F)(F)F)c1 + hydrogen atom, [H]	4.648
C-C	methyl radical, [CH3] + O=C(NCC(F)(F)F)c1c[c]ccc1	4.501
C-C	Cc1c[c]ccc1 + O=[C]NCC(F)(F)F	4.444
C-N	Cc1cccc([C]=O)c1 + [NH]CC(F)(F)F	4.197
C-N	Cc1cccc(C([NH])=O)c1 + [CH2]C(F)(F)F	4.140
C-H	Cc1cccc(C(=O)N[CH]C(F)(F)F)c1 + hydrogen atom, [H]	4.082
C-C	[CH2]NC(=O)c1cccc(C)c1 + F[C](F)F	4.007
C-H	[CH2]c1cccc(C(=O)NCC(F)(F)F)c1 + hydrogen atom, [H]	3.905

## CC#CCC(=O)OCc1ccncc1

bond	radicals formed	bond dissociation enthalpy (eV)
C-C	methyl radical, [CH3] + [C]#CCC(=O)OCc1ccncc1	5.479
C-C	[C]#CC + [CH2]C(=O)OCc1ccncc1	5.134
C-H	CC#CCC(=O)OCc1[c]cncc1 + hydrogen atom, [H]	4.913
C-H	CC#CCC(=O)OCc1c[c]ncc1 + hydrogen atom, [H]	4.656
C-C	[CH2]OC(=O)CC#CC + [c]1ccncc1	4.381
C-O	CC#CC[C]=O + [O]Cc1ccncc1	4.300
C-H	[CH2]C#CCC(=O)OCc1ccncc1 + hydrogen atom, [H]	3.960
C-H	CC#CCC(=O)O[CH]c1ccncc1 + hydrogen atom, [H]	3.742
C-H	CC#C[CH]C(=O)OCc1ccncc1 + hydrogen atom, [H]	3.658
C-C	[CH2]C#CC + O=[C]OCc1ccncc1	3.479
C-O	CC#CCC([O])=O + [CH2]c1ccncc1	3.309

## C=CC=CC=Cc1ccc(C#N)cc1

bond	radicals formed	bond dissociation enthalpy (eV)
C-C	C=CC=CC=Cc1cc[c]cc1 + [C]#N	5.824
C-C	[CH]=CC=C + [CH]=Cc1ccc(C#N)cc1	5.174
C-C	[CH]=CC=CC=C + N#Cc1cc[c]cc1	5.165
C-C	vinyl radical, [CH]=C + [CH]=CC=Cc1ccc(C#N)cc1	5.116
C-H	C=CC=CC=Cc1c[c]c(C#N)cc1 + hydrogen atom, [H]	4.955
C-H	C=CC=CC=Cc1[c]cc(C#N)cc1 + hydrogen atom, [H]	4.879
C-H	[CH]=CC=CC=Cc1ccc(C#N)cc1 + hydrogen atom, [H]	4.854
C-H	C=CC=CC=[C]c1ccc(C#N)cc1 + hydrogen atom, [H]	4.545
C-H	C=C[C]=CC=Cc1ccc(C#N)cc1 + hydrogen atom, [H]	4.510
C-H	C=CC=[C]C=Cc1ccc(C#N)cc1 + hydrogen atom, [H]	4.290
C-H	C=CC=C[C]=Cc1ccc(C#N)cc1 + hydrogen atom, [H]	4.215
C-H	C=[C]C=CC=Cc1ccc(C#N)cc1 + hydrogen atom, [H]	4.047

## CC(C)(C)c1ccc(C(F)(F)F)nc1

bond	radicals formed	bond dissociation enthalpy (eV)
C-F	CC(C)(C)c1ccc([C](F)F)nc1 + fluorine atom, [F]	5.182
C-H	CC(C)(C)c1c[c]c(C(F)(F)F)nc1 + hydrogen atom, [H]	4.942
C-H	CC(C)(C)c1[c]cc(C(F)(F)F)nc1 + hydrogen atom, [H]	4.836
C-H	CC(C)(C)c1[c]nc(C(F)(F)F)cc1 + hydrogen atom, [H]	4.608
C-C	CC(C)(C)c1cc[c]nc1 + F[C](F)F	4.549
C-H	[CH2]C(C)(C)c1ccc(C(F)(F)F)nc1 + hydrogen atom, [H]	4.432
C-C	tert-butyl radical, C[C](C)C + FC(F)(F)c1cc[c]cn1	4.347
C-C	methyl radical, [CH3] + C[C](C)c1ccc(C(F)(F)F)nc1	3.286

## C#CCC(O)NC(C)=O

bond	radicals formed	bond dissociation enthalpy (eV)
C-H	[C]#CCC(O)NC(C)=O + hydrogen atom, [H]	5.767
C-C	[C]#C + [CH2]C(O)NC(C)=O	5.479
N-H	C#CCC(O)[N]C(C)=O + hydrogen atom, [H]	4.759
O-H	C#CCC([O])NC(C)=O + hydrogen atom, [H]	4.733
C-H	C#CCC(O)NC([CH2])=O + hydrogen atom, [H]	4.264
C-N	C#CC[CH]O + CC([NH])=O	4.262
C-N	C#CCC([NH])O + acetyl radical, C[C]=O	4.214
C-O	C#CC[CH]NC(C)=O + hydroxyl radical, [OH]	4.123
C-H	C#CC[C](O)NC(C)=O + hydrogen atom, [H]	4.048
C-H	C#C[CH]C(O)NC(C)=O + hydrogen atom, [H]	3.921
C-C	C#CCC(O)N[C]=O + methyl radical, [CH3]	3.892
C-C	C#C[CH2] + CC(=O)N[CH]O	3.227

## OC(S)c1ccc(C(F)(F)F)cc1

bond	radicals formed	bond dissociation enthalpy (eV)
C-F	OC(S)c1ccc([C](F)F)cc1 + fluorine atom, [F]	5.162
C-H	OC(S)c1c[c]c(C(F)(F)F)cc1 + hydrogen atom, [H]	4.949
C-H	OC(S)c1[c]cc(C(F)(F)F)cc1 + hydrogen atom, [H]	4.930
C-C	OC(S)c1cc[c]cc1 + F[C](F)F	4.806
O-H	[O]C(S)c1ccc(C(F)(F)F)cc1 + hydrogen atom, [H]	4.499
C-C	O[CH]S + FC(F)(F)c1cc[c]cc1	4.191
S-H	OC([S])c1ccc(C(F)(F)F)cc1 + hydrogen atom, [H]	3.828
C-H	O[C](S)c1ccc(C(F)(F)F)cc1 + hydrogen atom, [H]	3.539
C-O	hydroxyl radical, [OH] + FC(F)(F)c1ccc([CH]S)cc1	3.459
C-S	O[CH]c1ccc(C(F)(F)F)cc1 + sulfanyl radical, [SH]	2.583

## NCC(N)C(=O)OCC(=O)O

bond	radicals formed	bond dissociation enthalpy (eV)
O-H	NCC(N)C(=O)OCC([O])=O + hydrogen atom, [H]	4.833
C-O	NCC(N)C(=O)OC[C]=O + hydroxyl radical, [OH]	4.735
N-H	[NH]CC(N)C(=O)OCC(=O)O + hydrogen atom, [H]	4.357
N-H	[NH]C(CN)C(=O)OCC(=O)O + hydrogen atom, [H]	4.348
C-O	NCC(N)[C]=O + [O]CC(=O)O	4.331
C-H	NCC(N)C(=O)O[CH]C(=O)O + hydrogen atom, [H]	4.097
C-H	N[CH]C(N)C(=O)OCC(=O)O + hydrogen atom, [H]	3.972
C-C	[CH2]OC(=O)C(N)CN + O=[C]O	3.898
C-N	amino radical, [NH2] + [CH2]C(N)C(=O)OCC(=O)O	3.815
C-C	N[CH]CN + O=[C]OCC(=O)O	3.785
C-N	NC[CH]C(=O)OCC(=O)O + amino radical, [NH2]	3.519
C-H	NC[C](N)C(=O)OCC(=O)O + hydrogen atom, [H]	3.403
C-C	[CH2]N + N[CH]C(=O)OCC(=O)O	2.790

## NN=CC(F)F

bond	radicals formed	bond dissociation enthalpy (eV)
C-F	NN=C[CH]F + fluorine atom, [F]	4.553
C-H	NN=[C]C(F)F + hydrogen atom, [H]	4.516
C-C	[CH]=NN + F[CH]F	4.176
N-H	[NH]N=CC(F)F + hydrogen atom, [H]	3.992
C-H	NN=C[C](F)F + hydrogen atom, [H]	3.959
N-N	amino radical, [NH2] + [N]=CC(F)F	2.853